**Electron affinities of radicals (computed, gas phase, 298.15 K, from a machine-learned potential, ±2 kJ/mol)**

radical: anion; electron affinity (kJ/mol)
- [O]C1C=COC=C1: [O-]C1C=COC=C1; 207
- NS(=O)(=O)C1C2CCCCC2(NO)N1C(=O)[CH]OC(F)(F)F: NS(=O)(=O)C1C2CCCCC2(NO)N1C(=O)[CH-]OC(F)(F)F; 263
- NS(=O)(=O)[C]1C2CCCCC2(NO)N1C(=O)COC(F)(F)F: NS(=O)(=O)[C-]1C2CCCCC2(NO)N1C(=O)COC(F)(F)F; 273
- O=Cc1ccc([S])cc1: O=Cc1ccc([S-])cc1; 284
- [CH2]S(=O)(=O)c1cnccc1C(N)=O: [CH2-]S(=O)(=O)c1cnccc1C(N)=O; 289
- CS(=O)(=O)c1cnccc1C([NH])=O: CS(=O)(=O)c1cnccc1C([NH-])=O; 361
- [NH]S(=O)(=O)C1C2CCCCC2(NO)N1C(=O)COC(F)(F)F: [NH-]S(=O)(=O)C1C2CCCCC2(NO)N1C(=O)COC(F)(F)F; 411